## Computed conformers (gas phase, atoms numbered as in the SMILES, hydrogens last, ±0.004 eV)

### CC(=O)N1SC[C@@H]2CCCC[C@H]21

conformer: shape, relative energy (eV)
1: C1-C2-N4-S5 -22°; C6 on C7 equatorial; N4 on C12 equatorial, 0.000
2: C1-C2-N4-S5 167°; C6 on C7 equatorial; N4 on C12 equatorial, 0.135
3: C1-C2-N4-S5 -19°, 0.212
4: C1-C2-N4-S5 171°, 0.336

### CC(=O)NC#C[C@@H]1CC[C@@H](N)[C@@H](C(C)=O)[C@H]1S

1: C1-C2-N4-C5 -1°; C9-C10-N11-H28 -71°; C10-C12-C13-C14 -110°; C12-C16-S17-H35 73°; C6 on C7 equatorial; N11 on C10 equatorial; C13 on C12 axial; S17 on C16 equatorial, 0.000
2: C1-C2-N4-C5 176°; C9-C10-N11-H28 -54°; C10-C12-C13-C14 180°; C12-C16-S17-H35 44°; C6 on C7 axial; N11 on C10 axial; C13 on C12 equatorial; S17 on C16 axial; hydrogen bond N11-H···O15 2.21 Å, 0.006
3: C1-C2-N4-C5 177°; C9-C10-N11-H28 -54°; C10-C12-C13-C14 -180°; C12-C16-S17-H35 45°; C6 on C7 axial; N11 on C10 axial; C13 on C12 equatorial; S17 on C16 axial; hydrogen bond N11-H···O15 2.22 Å, 0.007
4: C1-C2-N4-C5 1°; C9-C10-N11-H28 59°; C10-C12-C13-C14 -122°; C12-C16-S17-H35 177°; C6 on C7 equatorial; N11 on C10 equatorial; C13 on C12 axial; S17 on C16 equatorial, 0.034
5: C1-C2-N4-C5 179°; C9-C10-N11-H28 -46°; C10-C12-C13-C14 -111°; C12-C16-S17-H35 -177°; C6 on C7 equatorial; N11 on C10 equatorial; C13 on C12 axial; S17 on C16 equatorial, 0.090

### CC(=O)NC#C[C@@H]1CC[C@@H](N)[C@H](C(C)=O)[C@@H]1S

1: C1-C2-N4-C5 -180°; C9-C10-N11-H28 -166°; C10-C12-C13-C14 174°; C12-C16-S17-H35 -34°; C6 on C7 equatorial; N11 on C10 equatorial; C13 on C12 equatorial; S17 on C16 axial; hydrogen bond N11-H···O15 2.26 Å, 0.000
2: C1-C2-N4-C5 1°; C9-C10-N11-H28 -61°; C10-C12-C13-C14 -21°; C12-C16-S17-H35 77°; C6 on C7 equatorial; N11 on C10 equatorial; C13 on C12 equatorial; S17 on C16 axial, 0.029
3: C1-C2-N4-C5 178°; C9-C10-N11-H28 63°; C10-C12-C13-C14 174°; C12-C16-S17-H35 -28°; C6 on C7 equatorial; N11 on C10 equatorial; C13 on C12 equatorial; S17 on C16 axial; hydrogen bond N11-H···O15 2.29 Å, 0.043
4: C1-C2-N4-C5 0°; C9-C10-N11-H28 63°; C10-C12-C13-C14 139°; C12-C16-S17-H35 -79°; C6 on C7 axial; N11 on C10 axial; C13 on C12 axial; S17 on C16 equatorial, 0.115
5: C1-C2-N4-C5 -176°; C9-C10-N11-H28 -171°; C10-C12-C13-C14 173°; C12-C16-S17-H35 154°; C6 on C7 axial; N11 on C10 axial; C13 on C12 axial; S17 on C16 equatorial, 0.121

### CC(=O)NC#C[C@@H]1CC[C@@H](N)[C@H](C(C)=O)[C@H]1S

1: C1-C2-N4-C5 1°; C9-C10-N11-H28 46°; C10-C12-C13-C14 116°; C12-C16-S17-H35 -172°; C6 on C7 equatorial; N11 on C10 equatorial; C13 on C12 equatorial; S17 on C16 equatorial, 0.000
2: C1-C2-N4-C5 -1°; C9-C10-N11-H28 -163°; C10-C12-C13-C14 124°; C12-C16-S17-H35 -177°; C6 on C7 equatorial; N11 on C10 equatorial; C13 on C12 equatorial; S17 on C16 equatorial, 0.013
3: C1-C2-N4-C5 -1°; C9-C10-N11-H28 -164°; C10-C12-C13-C14 117°; C12-C16-S17-H35 64°; C6 on C7 equatorial; N11 on C10 equatorial; C13 on C12 equatorial; S17 on C16 equatorial, 0.022
4: C1-C2-N4-C5 1°; C9-C10-N11-H28 -171°; C10-C12-C13-C14 124°; C12-C16-S17-H35 -176°; C6 on C7 equatorial; N11 on C10 equatorial; C13 on C12 equatorial; S17 on C16 equatorial, 0.026
5: C1-C2-N4-C5 0°; C9-C10-N11-H28 60°; C10-C12-C13-C14 -81°; C12-C16-S17-H35 -178°; C6 on C7 equatorial; N11 on C10 equatorial; C13 on C12 equatorial; S17 on C16 equatorial, 0.059

### CC(=O)NC#C[C@@H]1CCSC1

1: C1-C2-N4-C5 0°, 0.000
2: C1-C2-N4-C5 0°, 0.002
3: C1-C2-N4-C5 0°, 0.004
4: C1-C2-N4-C5 0°, 0.005
5: C1-C2-N4-C5 1°, 0.012

### CC(=O)NC#C[C@@H]1CSc2cc(Cl)ccc21

1: C1-C2-N4-C5 0°, 0.000
2: C1-C2-N4-C5 1°, 0.001
3: C1-C2-N4-C5 0°, 0.012
4: C1-C2-N4-C5 0°, 0.013
5: C1-C2-N4-C5 0°, 0.035